**Tautomers, computed (isolated molecules, 298.15 K, ±0.4 kcal/mol)**

tautomer A: tautomer B; ΔH (A to B) (kcal/mol); ΔG (A to B) (kcal/mol); B at equilibrium (%)
- c1nc2c([nH]1)CCC1CCCCC21: c1nc2c([nH]1)C1CCCCC1CC2; 0.2; 0.2; 43
- C1=NC2=NCCC2N1: c1nc2c([nH]1)CCN2; -2.1; -2.4; 98
- C1=NC2CCNC2=N1: c1nc2c([nH]1)CCN2; -0.7; -0.9; 81
- C1=NC2CCN=C2N1: c1nc2c([nH]1)CCN2; -0.7; -1.0; 84
- c1nc2c([nH]1)NCC2: c1nc2c([nH]1)CCN2; -1.9; -1.8; 95